## Computed effects of one substituent (gas phase, 298.15 K, from a machine-learned potential, ±2 kJ/mol)

### Bond dissociation enthalpy

substituent: molecule, product, bond dissociation enthalpy (kJ/mol)
hydroxy: (2-hydroxyethyl)benzene (OCCc1ccccc1), OCCc1[c]cccc1 + [H], 471
vinyl: C=CCCc1ccccc1, C=CCCc1[c]cccc1 + [H], 470
phenyl: c1ccc(CCc2ccccc2)cc1, [c]1ccccc1CCc1ccccc1 + [H], 470
mercapto: SCCc1ccccc1, SCCc1[c]cccc1 + [H], 470
methylthio: CSCCc1ccccc1, CSCCc1[c]cccc1 + [H], 470
chloro: ClCCc1ccccc1, ClCCc1[c]cccc1 + [H], 471
carbamoyl: NC(=O)CCc1ccccc1, NC(=O)CCc1[c]cccc1 + [H], 474
bromo: BrCCc1ccccc1, BrCCc1[c]cccc1 + [H], 472
amino: NCCc1ccccc1, NCCc1[c]cccc1 + [H], 470
methyl: CCCc1ccccc1, CCCc1[c]cccc1 + [H], 470
fluoro: FCCc1ccccc1, FCCc1[c]cccc1 + [H], 471
ethynyl: C#CCCc1ccccc1, C#CCCc1[c]cccc1 + [H], 471

### Deprotonation enthalpy

substituent: molecule, product, deprotonation enthalpy (kJ/mol)
methoxycarbonyl: COC(=O)C(C#N)NC(=O)c1ccccc1, COC(=O)[C-](C#N)NC(=O)c1ccccc1, 1389
dimethylamino: CN(C)C(C#N)NC(=O)c1ccccc1, CN(C)[C-](C#N)NC(=O)c1ccccc1, 1511
H: N#CCNC(=O)c1ccccc1, N#C[CH-]NC(=O)c1ccccc1, 1500
formyl: N#CC(C=O)NC(=O)c1ccccc1, N#C[C-](C=O)NC(=O)c1ccccc1, 1354
ethynyl: C#CC(C#N)NC(=O)c1ccccc1, C#C[C-](C#N)NC(=O)c1ccccc1, 1417
cyclopropyl: N#CC(NC(=O)c1ccccc1)C1CC1, N#C[C-](NC(=O)c1ccccc1)C1CC1, 1498
methoxy: COC(C#N)NC(=O)c1ccccc1, CO[C-](C#N)NC(=O)c1ccccc1, 1512
carbamoyl: N#CC(NC(=O)c1ccccc1)C(N)=O, N#C[C-](NC(=O)c1ccccc1)C(N)=O, 1403
acetyl: CC(=O)C(C#N)NC(=O)c1ccccc1, CC(=O)[C-](C#N)NC(=O)c1ccccc1, 1374
trifluoromethyl: N#CC(NC(=O)c1ccccc1)C(F)(F)F, N#C[C-](NC(=O)c1ccccc1)C(F)(F)F, 1416
methylsulfonyl: CS(=O)(=O)C(C#N)NC(=O)c1ccccc1, CS(=O)(=O)[C-](C#N)NC(=O)c1ccccc1, 1385
acetoxy: CC(=O)OC(C#N)NC(=O)c1ccccc1, CC(=O)O[C-](C#N)NC(=O)c1ccccc1, 1507